## Computed isomers (isolated molecules, 298.15 K)

### C12H12F3NO2 (±0.012 eV)

isomer: relative enthalpy (eV)
COC[C@H]1NC(=O)[C@@H]1c1ccc(C(F)(F)F)cc1: 0.000
COC[C@H]1NC(=O)[C@H]1c1ccc(C(F)(F)F)cc1: 0.008

### C16H19F3O3S2 (±0.015 eV)

CCc1ccc(OC(=O)C[C@H]2CC[C@H](S)SC2)c(OC(F)(F)F)c1: 0.000
CCc1ccc(OC(=O)C[C@H]2CC[C@@H](S)SC2)c(OC(F)(F)F)c1: 0.022

### C8H14F3NO (±0.01 eV)

CC(C)(C)[C@H]1OCN[C@@H]1C(F)(F)F: 0.000
CC(C)(C)[C@H]1OCN[C@H]1C(F)(F)F: 0.225

### C9H13OPS (±0.01 eV)

CP(C)/C=C/OCc1cccs1: 0.000
CP(C)/C=C\OCc1cccs1: 0.088

### C10H11BO2 (±0.02 eV)

Cc1ccc(C=C=CB(O)O)cc1: 0.000
CC#CCc1cccc(B(O)O)c1: 0.312
C#CCc1cccc(CB(O)O)c1: 0.407

### C15H25N3O3 (±0.013 eV)

CN([C@H]1C[C@H]2CO[C@H]3CCN[C@H]3[C@H]2O1)[C@H]1CC[C@@H]1C(N)=O: 0.000
CN([C@H]1CC[C@@H]1C(N)=O)[C@@H]1C[C@@H]2CO[C@H]3CCN[C@@H]3[C@@H]2O1: 0.207
CN([C@H]1CC[C@H]1C(N)=O)[C@@H]1C[C@H]2CO[C@@H]3CCN[C@@H]3[C@@H]2O1: 0.243
CN([C@H]1CC[C@H]1C(N)=O)[C@@H]1C[C@@H]2CO[C@@H]3CCN[C@@H]3[C@H]2O1: 0.268

### C9H13NO (±0.02 eV)

CC(C)c1cccc(CO)n1: 0.000
N#CC[C@H](C=O)CCC1CC1: 1.433
C=C[C@](O)(C#N)CC1CCC1: 1.862

### C11H19N5O2S3 (±0.04 eV)

CN(C)c1nscc1NS(=O)(=O)[C@H]1N[C@@H]2CCSC[C@H]2N1: 0.000
C=CCN(C)[C@]1(S(C)(=O)=O)CS[C@H](CNc2nnsn2)C1: 1.280